**Bond strengths, computed (gas phase, 298.15 K, some bonds left out, machine-learned potential, ±0.5 kcal/mol)**

**CN=NCOC(F)(F)F**

bond	radicals formed	bond dissociation enthalpy (kcal/mol)
C-F	CN=NCO[C](F)F + [F]	127.8
C-H	[CH2]N=NCOC(F)(F)F + [H]	88.0
C-O	[CH2]N=NC + [O]C(F)(F)F	85.3
C-H	CN=N[CH]OC(F)(F)F + [H]	84.0
C-N	[CH3] + [N]=NCOC(F)(F)F	55.7
C-N	CN=[N] + [CH2]OC(F)(F)F	53.3

**C=Cc1ncccc1Cc1ccccc1**

bond	radicals formed	bond dissociation enthalpy (kcal/mol)
C-H	C=Cc1nc[c]cc1Cc1ccccc1 + [H]	113.4
C-H	C=Cc1ncccc1Cc1cc[c]cc1 + [H]	113.0
C-H	C=Cc1ncccc1Cc1c[c]ccc1 + [H]	112.5
C-H	C=Cc1ncccc1Cc1[c]cccc1 + [H]	112.5
C-H	[CH]=Cc1ncccc1Cc1ccccc1 + [H]	112.3
C-H	C=Cc1ncc[c]c1Cc1ccccc1 + [H]	111.9
C-C	[CH]=C + [c]1ncccc1Cc1ccccc1	111.1
C-H	C=Cc1n[c]ccc1Cc1ccccc1 + [H]	106.8
C-H	C=[C]c1ncccc1Cc1ccccc1 + [H]	104.4
C-C	[CH2]c1cccnc1C=C + [c]1ccccc1	91.1
C-C	C=Cc1[c]cccn1 + [CH2]c1ccccc1	90.0
C-H	C=Cc1ncccc1[CH]c1ccccc1 + [H]	83.9